Heats of reaction (calculated, gas phase, 298.15 K, machine-learned potential, ±3 kJ/mol):

reaction	type	ΔH (kJ/mol)
Nc1cc(F)ccc1Cl + hydrogen chloride (Cl) → Nc1cccc(F)c1 + chlorine (ClCl)	reverse of the chlorination of the aromatic ring	125
Nc1cc(F)cc([N+](=O)[O-])c1 + water (O) → Nc1cccc(F)c1 + nitric acid (O[N+](=O)[O-])	reverse of the nitration of the aromatic ring with nitric acid	124
Nc1ccc([N+](=O)[O-])c(F)c1 + water (O) → Nc1cccc(F)c1 + nitric acid (O[N+](=O)[O-])	reverse of the nitration of the aromatic ring with nitric acid	105
Nc1cccc(F)c1Cl + hydrogen chloride (Cl) → Nc1cccc(F)c1 + chlorine (ClCl)	reverse of the chlorination of the aromatic ring	117